**Electron affinities of radicals, calculated (isolated molecules, 298.15 K, ±1.9 kJ/mol)**

| radical | anion | electron affinity (kJ/mol) |
| --- | --- | --- |
| [C]#CCNCC(=O)OC | [C-]#CCNCC(=O)OC | 308 |
| C#CC[N]CC(=O)OC | C#CC[N-]CC(=O)OC | 135 |
| C#CCN[CH]C(=O)OC | C#CCN[CH-]C(=O)OC | 120 |
| [C]#CCNCC(F)(F)F | [C-]#CCNCC(F)(F)F | 323 |
| C#CC[N]CC(F)(F)F | C#CC[N-]CC(F)(F)F | 158 |
| [C]#CCNCC(N)=O | [C-]#CCNCC(N)=O | 316 |
| C#CC[N]CC(N)=O | C#CC[N-]CC(N)=O | 162 |
| C#CCN[CH]C(N)=O | C#CCN[CH-]C(N)=O | 128 |
| C#CCNCC([NH])=O | C#CCNCC([NH-])=O | 303 |
| [C]#CCNCC=O | [C-]#CCNCC=O | 311 |
| C#CC[N]CC=O | C#CC[N-]CC=O | 159 |
| C#CCN[CH]C=O | C#CCN[CH-]C=O | 132 |
| [C]#CCNCCC | [C-]#CCNCCC | 290 |
| C#CC[N]CCC | C#CC[N-]CCC | 106 |
| [C]#CCNCF | [C-]#CCNCF | 304 |